Conformers, computed (isolated molecules, atoms numbered as in the SMILES, hydrogens last, ±0.1 kcal/mol)

**Clc1ccc(CSSCc2cccs2)cc1**

conformer: shape | relative energy (kcal/mol)
1: C4-C5-C6-S7 73°; C5-C6-S7-S8 63°; C6-S7-S8-C9 91°; S7-S8-C9-C10 -61°; S8-C9-C10-C11 101° | 0.00
2: C4-C5-C6-S7 96°; C5-C6-S7-S8 -178°; C6-S7-S8-C9 91°; S7-S8-C9-C10 -58°; S8-C9-C10-C11 102° | 0.23
3: C4-C5-C6-S7 -99°; C5-C6-S7-S8 59°; C6-S7-S8-C9 -91°; S7-S8-C9-C10 175°; S8-C9-C10-C11 97° | 0.24
4: C4-C5-C6-S7 103°; C5-C6-S7-S8 -59°; C6-S7-S8-C9 89°; S7-S8-C9-C10 56°; S8-C9-C10-C11 63° | 0.72

**FC(F)(F)CSSC[SiH3]**

1: F1-C2-C5-S6 -179°; C2-C5-S6-S7 -89°; C5-S6-S7-C8 91°; S6-S7-C8-Si9 36° | 0.00
2: F1-C2-C5-S6 57°; C2-C5-S6-S7 89°; C5-S6-S7-C8 -96°; S6-S7-C8-Si9 -178° | 0.23
3: F1-C2-C5-S6 -62°; C2-C5-S6-S7 -85°; C5-S6-S7-C8 -89°; S6-S7-C8-Si9 -175° | 1.18
4: F1-C2-C5-S6 -179°; C2-C5-S6-S7 -86°; C5-S6-S7-C8 -89°; S6-S7-C8-Si9 -71° | 1.57
5: F1-C2-C5-S6 61°; C2-C5-S6-S7 -178°; C5-S6-S7-C8 86°; S6-S7-C8-Si9 178° | 2.24

16
FC(F)(F)CSSC[SiH3] conformer 1, 0.00 kcal/mol
F 3.27 0.84 -0.39
C 2.05 0.28 -0.45
F 1.89 -0.19 -1.69
F 1.16 1.26 -0.27
C 1.92 -0.81 0.58
S 0.33 -1.67 0.58
S -0.83 -0.58 1.83
C -1.68 0.64 0.79
Si -2.19 0.04 -0.92
H 2.69 -1.56 0.37
H 2.10 -0.39 1.57
H -1.09 1.55 0.73
H -2.59 0.87 1.35
H -3.21 0.99 -1.42
H -1.05 0.03 -1.85
H -2.77 -1.31 -0.81

16
FC(F)(F)CSSC[SiH3] conformer 2, 0.23 kcal/mol
F 3.05 -0.95 -0.16
C 1.99 -1.30 -0.89
F 2.44 -1.93 -1.98
F 1.40 -0.17 -1.30
C 1.04 -2.20 -0.13
S 0.42 -1.51 1.42
S -1.25 -0.49 0.89
C -0.71 1.22 0.69
Si -2.19 2.29 0.24
H 0.21 -2.46 -0.78
H 1.59 -3.10 0.12
H 0.04 1.29 -0.09
H -0.28 1.57 1.63
H -1.75 3.70 0.22
H -2.70 1.91 -1.09
H -3.26 2.12 1.24

16
FC(F)(F)CSSC[SiH3] conformer 3, 1.18 kcal/mol
F -2.75 0.61 2.86
C -2.38 -0.24 1.90
F -3.00 -1.41 2.14
F -2.84 0.22 0.74
C -0.88 -0.45 1.88
S 0.06 1.05 1.54
S 0.08 1.14 -0.49
C 1.55 0.19 -0.93
Si 1.83 0.28 -2.79
H -0.64 -1.22 1.15
H -0.59 -0.80 2.87
H 2.42 0.60 -0.42
H 1.43 -0.86 -0.64
H 2.99 -0.55 -3.13
H 0.64 -0.22 -3.50
H 2.08 1.68 -3.19

16
FC(F)(F)CSSC[SiH3] conformer 4, 1.57 kcal/mol
F 0.18 -3.61 -1.79
C 0.91 -2.55 -1.42
F 1.88 -2.40 -2.32
F 1.47 -2.84 -0.25
C 0.03 -1.32 -1.35
S 0.91 0.19 -0.89
S 0.89 0.13 1.14
C -0.66 0.99 1.55
Si -0.56 2.83 1.23
H -0.39 -1.16 -2.35
H -0.78 -1.51 -0.66
H -0.79 0.81 2.62
H -1.49 0.50 1.04
H -1.87 3.46 1.51
H 0.46 3.40 2.12
H -0.19 3.08 -0.18

**FC(F)(F)OCSSCC1CC1**

1: F1-C2-O5-C6 178°; C2-O5-C6-S7 -94°; O5-C6-S7-S8 -74°; C6-S7-S8-C9 88°; S7-S8-C9-C10 69° | 0.00
2: F1-C2-O5-C6 59°; C2-O5-C6-S7 167°; O5-C6-S7-S8 -85°; C6-S7-S8-C9 98°; S7-S8-C9-C10 -69° | 0.14
3: F1-C2-O5-C6 -179°; C2-O5-C6-S7 -175°; O5-C6-S7-S8 75°; C6-S7-S8-C9 -88°; S7-S8-C9-C10 -64° | 0.14
4: F1-C2-O5-C6 -57°; C2-O5-C6-S7 94°; O5-C6-S7-S8 72°; C6-S7-S8-C9 -87°; S7-S8-C9-C10 -176° | 0.15
5: F1-C2-O5-C6 176°; C2-O5-C6-S7 -94°; O5-C6-S7-S8 -73°; C6-S7-S8-C9 86°; S7-S8-C9-C10 180° | 0.30

**FC(F)(F)OCSSCCCl**

1: F1-C2-O5-C6 58°; C2-O5-C6-S7 -93°; O5-C6-S7-S8 -72°; C6-S7-S8-C9 86°; S7-S8-C9-C10 68° | 0.00
2: F1-C2-O5-C6 -59°; C2-O5-C6-S7 -177°; O5-C6-S7-S8 82°; C6-S7-S8-C9 -100°; S7-S8-C9-C10 78° | 0.50
3: F1-C2-O5-C6 174°; C2-O5-C6-S7 -93°; O5-C6-S7-S8 -96°; C6-S7-S8-C9 93°; S7-S8-C9-C10 -65° | 0.53
4: F1-C2-O5-C6 -177°; C2-O5-C6-S7 95°; O5-C6-S7-S8 74°; C6-S7-S8-C9 -85°; S7-S8-C9-C10 -61° | 0.64
5: F1-C2-O5-C6 180°; C2-O5-C6-S7 179°; O5-C6-S7-S8 -74°; C6-S7-S8-C9 86°; S7-S8-C9-C10 65° | 0.69

17
FC(F)(F)OCSSCCCl conformer 1, 0.00 kcal/mol
F 0.07 1.35 2.07
C -1.12 0.75 2.07
F -2.03 1.61 1.66
F -1.39 0.44 3.35
O -1.17 -0.32 1.27
C -0.22 -1.35 1.55
S 1.31 -1.21 0.62
S 0.70 -1.75 -1.25
C 0.09 -0.19 -1.94
C 1.22 0.79 -2.17
Cl 0.57 2.31 -2.84
H -0.71 -2.28 1.29
H 0.05 -1.35 2.61
H -0.67 0.22 -1.29
H -0.37 -0.47 -2.89
H 1.95 0.40 -2.88
H 1.71 1.04 -1.23

17
FC(F)(F)OCSSCCCl conformer 2, 0.50 kcal/mol
F 2.23 -1.16 -2.58
C 1.05 -1.18 -1.95
F 0.95 -2.38 -1.36
F 0.09 -1.09 -2.86
O 0.90 -0.17 -1.09
C 1.90 -0.12 -0.05
S 1.54 1.21 1.09
S 0.14 0.42 2.33
C -1.43 1.08 1.70
C -1.92 0.38 0.46
Cl -3.51 1.04 -0.01
H 2.87 0.10 -0.49
H 1.92 -1.07 0.48
H -1.31 2.15 1.53
H -2.13 0.95 2.53
H -2.05 -0.69 0.64
H -1.25 0.53 -0.38

17
FC(F)(F)OCSSCCCl conformer 3, 0.53 kcal/mol
F 2.41 -2.06 0.49
C 2.27 -1.17 -0.48
F 2.85 -1.65 -1.58
F 2.95 -0.07 -0.14
O 0.96 -0.95 -0.65
C 0.64 0.10 -1.57
S 0.43 1.72 -0.80
S -1.58 1.86 -0.54
C -1.83 1.26 1.15
C -1.49 -0.20 1.38
Cl -2.46 -1.28 0.35
H -0.30 -0.18 -2.03
H 1.43 0.19 -2.32
H -1.24 1.87 1.83
H -2.89 1.44 1.34
H -0.45 -0.40 1.16
H -1.70 -0.48 2.41

17
FC(F)(F)OCSSCCCl conformer 4, 0.64 kcal/mol
F 1.19 -0.08 -2.84
C 0.23 -0.83 -2.34
F 0.79 -1.79 -1.60
F -0.40 -1.44 -3.34
O -0.59 -0.04 -1.63
C -1.65 -0.71 -0.94
S -1.27 -1.12 0.77
S -1.37 0.70 1.67
C 0.29 1.38 1.38
C 1.41 0.58 2.00
Cl 1.32 0.56 3.78
H -1.91 -1.63 -1.45
H -2.49 -0.01 -0.96
H 0.25 2.38 1.82
H 0.45 1.47 0.31
H 2.37 1.02 1.73
H 1.38 -0.46 1.66

**FC(F)(F)OCSSCc1ccccc1**

1: F1-C2-O5-C6 176°; C2-O5-C6-S7 161°; O5-C6-S7-S8 -73°; C6-S7-S8-C9 -89°; S7-S8-C9-C10 61° | 0.00
2: F1-C2-O5-C6 -177°; C2-O5-C6-S7 92°; O5-C6-S7-S8 76°; C6-S7-S8-C9 90°; S7-S8-C9-C10 -61° | 0.35
3: F1-C2-O5-C6 53°; C2-O5-C6-S7 -98°; O5-C6-S7-S8 -78°; C6-S7-S8-C9 84°; S7-S8-C9-C10 57° | 0.62
4: F1-C2-O5-C6 58°; C2-O5-C6-S7 176°; O5-C6-S7-S8 -76°; C6-S7-S8-C9 85°; S7-S8-C9-C10 57° | 0.69
5: F1-C2-O5-C6 177°; C2-O5-C6-S7 -94°; O5-C6-S7-S8 -73°; C6-S7-S8-C9 87°; S7-S8-C9-C10 180° | 1.18

**FC(F)(F)OCSSCc1cccs1**

1: F1-C2-O5-C6 -63°; C2-O5-C6-S7 168°; O5-C6-S7-S8 -75°; C6-S7-S8-C9 -90°; S7-S8-C9-C10 60° | 0.00
2: F1-C2-O5-C6 176°; C2-O5-C6-S7 -93°; O5-C6-S7-S8 -76°; C6-S7-S8-C9 -90°; S7-S8-C9-C10 61° | 0.23
3: F1-C2-O5-C6 67°; C2-O5-C6-S7 97°; O5-C6-S7-S8 76°; C6-S7-S8-C9 -82°; S7-S8-C9-C10 -50° | 0.46
4: F1-C2-O5-C6 -177°; C2-O5-C6-S7 -169°; O5-C6-S7-S8 76°; C6-S7-S8-C9 -84°; S7-S8-C9-C10 -53° | 0.66
5: F1-C2-O5-C6 -64°; C2-O5-C6-S7 -99°; O5-C6-S7-S8 -76°; C6-S7-S8-C9 85°; S7-S8-C9-C10 57° | 1.32